Computed conformers (isolated molecules, atoms numbered as in the SMILES, hydrogens last, ±0.4 kJ/mol)

**C=C[C@@H](S/C=C/CC)C(=O)O**

conformer: shape | energy above the lowest (kJ/mol)
- 1: C1-C2-C3-S4 112°; C2-C3-S4-C5 57°; C3-S4-C5-C6 -135°; C5-C6-C7-C8 115°; C2-C3-C9-O10 -37° | 0.00
- 2: C1-C2-C3-S4 -116°; C2-C3-S4-C5 57°; C3-S4-C5-C6 -134°; C5-C6-C7-C8 -2°; C2-C3-C9-O10 -48° | 0.90
- 3: C1-C2-C3-S4 105°; C2-C3-S4-C5 59°; C3-S4-C5-C6 127°; C5-C6-C7-C8 118°; C2-C3-C9-O10 -35° | 2.41

**CC(C)(C)[C@@H]1CC[C@@H]2CCOCC[C@@H]21**

conformer: shape; energy above the lowest (kJ/mol)
- 1: C1-C2-C5-C6 -75°; 0.00
- 2: C1-C2-C5-C6 -74°; 4.41
- 3: C1-C2-C5-C6 47°; 7.19
- 4: C1-C2-C5-C6 62°; 21.12

**CC(C)(C)[C@@H]1CC[C@@H]2CCOCC[C@H]21**

- 1: C1-C2-C5-C6 54°; 0.00
- 2: C1-C2-C5-C6 53°; 1.41
- 3: C1-C2-C5-C6 -163°; 7.33
- 4: C1-C2-C5-C6 176°; 20.94

**CC(=O)c1ccns1**

- 1: C1-C2-C4-C5 -1°; 0.00
- 2: C1-C2-C4-C5 -180°; 1.44